## Reaction enthalpies from bond strengths (computed, isolated molecules, 298.15 K, bond dissociation enthalpies in kJ/mol, machine-learned potential, ±3 kJ/mol)

C=Cc1cc(CO)cc(S(C)(=O)=O)n1 + ClCl (chlorine) -> C=Cc1cc(C(O)Cl)cc(S(C)(=O)=O)n1 + Cl (hydrogen chloride)
Broken: C-H in C=Cc1cc(CO)cc(S(C)(=O)=O)n1 342.9, Cl-Cl in ClCl (chlorine) 242.0
Formed: C-Cl in C=Cc1cc(C(O)Cl)cc(S(C)(=O)=O)n1 284.3, H-Cl in Cl (hydrogen chloride) 431.1
ΔH = 584.9 - 715.4 = -130.5 kJ/mol